# Computed conformers (gas phase, atoms numbered as in the SMILES, hydrogens last, from a machine-learned potential, ±0.4 kJ/mol)

## C=CCCN(C)/C=C\c1ccccc1

conformer: shape | energy above the lowest (kJ/mol)
1: C1-C2-C3-C4 -101°; C2-C3-C4-N5 -178°; C3-C4-N5-C6 87°; C4-N5-C7-C8 -29°; C7-C8-C9-C10 -46° | 0.00
2: C1-C2-C3-C4 121°; C2-C3-C4-N5 -59°; C3-C4-N5-C6 -70°; C4-N5-C7-C8 -163°; C7-C8-C9-C10 41° | 0.09
3: C1-C2-C3-C4 -115°; C2-C3-C4-N5 -168°; C3-C4-N5-C6 -81°; C4-N5-C7-C8 23°; C7-C8-C9-C10 -125° | 0.45
4: C1-C2-C3-C4 -125°; C2-C3-C4-N5 59°; C3-C4-N5-C6 55°; C4-N5-C7-C8 -51°; C7-C8-C9-C10 -27° | 1.89
5: C1-C2-C3-C4 0°; C2-C3-C4-N5 69°; C3-C4-N5-C6 -158°; C4-N5-C7-C8 -168°; C7-C8-C9-C10 -160° | 4.06

## CCO[C@H]1CCO[C@H]([N+](=O)[O-])CC1

1: C1-C2-O3-C4 179°; C2-O3-C4-C5 154°; O7-C8-N9-O10 156° | 0.00
2: C1-C2-O3-C4 -84°; C2-O3-C4-C5 149°; O7-C8-N9-O10 156° | 4.01
3: C1-C2-O3-C4 170°; C2-O3-C4-C5 -75°; O7-C8-N9-O10 157° | 8.18
4: C1-C2-O3-C4 -179°; C2-O3-C4-C5 164°; O7-C8-N9-O10 -16° | 10.09
5: C1-C2-O3-C4 179°; C2-O3-C4-C5 82°; O7-C8-N9-O10 160° | 17.29

## COC(=O)[C@H]1CCC=C1B(O)O

1: C1-O2-C3-O4 2°; O2-C3-C5-C6 -13°; C8-C9-B10-O11 -21°; C9-B10-O11-H22 178°; C9-B10-O12-H23 -8°; hydrogen bond O12-H···O4 1.90 Å | 0.00
2: C1-O2-C3-O4 1°; O2-C3-C5-C6 -12°; C8-C9-B10-O11 154°; C9-B10-O11-H22 -6°; C9-B10-O12-H23 -4°; hydrogen bond O11-H···O4 1.90 Å | 10.51
3: C1-O2-C3-O4 -2°; O2-C3-C5-C6 167°; C8-C9-B10-O11 158°; C9-B10-O11-H22 -6°; C9-B10-O12-H23 -4° | 12.92

## CC(C)(C)C[C@H](Cl)[N+](=O)[O-]

1: C1-C2-C5-C6 177°; C2-C5-C6-Cl7 -169°; C5-C6-N8-O9 -131° | 0.00
2: C1-C2-C5-C6 -64°; C2-C5-C6-Cl7 -86°; C5-C6-N8-O9 -97° | 5.14
3: C1-C2-C5-C6 -51°; C2-C5-C6-Cl7 73°; C5-C6-N8-O9 -72° | 11.48
4: C1-C2-C5-C6 45°; C2-C5-C6-Cl7 57°; C5-C6-N8-O9 -57° | 12.95

## N#CC(O)(C#N)CC=O

1: C2-C3-O4-H10 -64°; C2-C3-C7-C8 66°; C3-C7-C8-O9 11°; hydrogen bond O4-H···O9 2.01 Å | 0.00
2: C2-C3-O4-H10 60°; C2-C3-C7-C8 -61°; C3-C7-C8-O9 1° | 8.92
3: C2-C3-O4-H10 -59°; C2-C3-C7-C8 -63°; C3-C7-C8-O9 -145° | 11.47
4: C2-C3-O4-H10 62°; C2-C3-C7-C8 -59°; C3-C7-C8-O9 -142° | 15.27
5: C2-C3-O4-H10 177°; C2-C3-C7-C8 -64°; C3-C7-C8-O9 -127° | 17.82

## C=C[C@H]1O[C@H]1C(F)F

1: C1-C2-C3-O4 8°; O4-C5-C6-F7 -81° | 0.00
2: C1-C2-C3-O4 142°; O4-C5-C6-F7 169° | 8.26
3: C1-C2-C3-O4 15°; O4-C5-C6-F7 170° | 15.97